Calculated isomers of C7H12O (gas phase, 298.15 K, ±0.4 kcal/mol)

isomer,enthalpy above the lowest of these (kcal/mol)
C[C@H]1CCC[C@@H]1C=O,0.0
C=C[C@H]1CCC[C@@H]1O,10.8
C=C[C@H]1CC[C@@H](O)C1,11.4
C=CC[C@H]1C[C@@H]1CO,33.7
C=C[C@H]1C[C@H]1CCO,34.0
C=CC[C@H]1O[C@@H]1CC,34.4
C=C(C(C)C)[C@H]1CO1,35.9
C[C@H]1O[C@@H]1C1CCC1,37.7
O[C@H]1C[C@@H]1C1CCC1,39.1
C=C(C)[C@H]1C[C@@H]1OC,40.4
C=C[C@H]1C[C@@H]1COC,43.9
CO[C@H]1C[C@@H]1C1CC1,50.9